Isomers (calculated, isolated molecules, 298.15 K)

C12H15BN4O3S (±1.3 kJ/mol)

isomer	ΔH relative to the lowest isomer listed (kJ/mol)
C#C[C@H]1C[C@H](B(O)OC#N)CC[C@H]1Sc1nn[nH]c1CO	5.0
C#C[C@H]1C[C@H](B(O)OC#N)CC[C@@H]1Sc1nn[nH]c1CO	5.9
C#C[C@H]1C[C@@H](B(O)OC#N)CC[C@H]1Sc1nn[nH]c1CO	0.0
C#C[C@H]1C[C@@H](B(O)OC#N)CC[C@@H]1Sc1nn[nH]c1CO	9.4

C12H17FN4O4 (±1.3 kJ/mol)

isomer	ΔH relative to the lowest isomer listed (kJ/mol)
C[C@H](CF)[C@]1(C=O)C[C@H](C(=O)Oc2cnon2)C[C@@H]1NN	0.0
C[C@H](CF)[C@@]1(C=O)C[C@H](C(=O)Oc2cnon2)C[C@@H]1NN	0.4
C[C@H](CF)[C@]1(C=O)C[C@@H](C(=O)Oc2cnon2)C[C@@H]1NN	2.8
C[C@H](CF)[C@]1(C=O)C[C@H](C(=O)Oc2cnon2)C[C@H]1NN	6.8

C8H9FN4 (±1 kJ/mol)

isomer	ΔH relative to the lowest isomer listed (kJ/mol)
C#C[C@]1(N(C)c2nnc[nH]2)C[C@@H]1F	0.0
C#C[C@]1(N(C)c2nnc[nH]2)C[C@H]1F	0.2

C13H17N (±3 kJ/mol)

isomer	ΔH relative to the lowest isomer listed (kJ/mol)
CCc1ccc2c(C(C)C)c[nH]c2c1	15.3
C[C@H](c1ccccn1)[C@H]1CC[C@H]2C[C@H]21	122.5
Cc1cccc2cc(C(C)(C)C)[nH]c12	0.0
Cc1ccc2c(C(C)(C)C)c[nH]c2c1	7.3
CCc1c[nH]c2cc(C(C)C)ccc12	16.7
C(=N\c1ccccc1)/C1CCCCC1	75.7
CCc1cc2cccc(C(C)C)c2[nH]1	9.2
Cc1c[nH]c2cc(C(C)(C)C)ccc12	11.0
CCc1cccc2cc(C(C)C)[nH]c12	6.4
C#Cc1cc(C(C)C)cc(N(C)C)c1	239.9
c1cnc(C2CCC2)c(C2CCC2)c1	209.4
Cc1cc2cccc(C(C)(C)C)c2[nH]1	6.8

C11H12F2OS (±3 kJ/mol)

isomer	ΔH relative to the lowest isomer listed (kJ/mol)
Cc1ccc(COC(=S)CC(F)F)cc1	0.0
FC(F)CC(=S)OCCc1ccccc1	3.4

C8H9BO3S (±1 kJ/mol)

isomer	ΔH relative to the lowest isomer listed (kJ/mol)
O=C[C@H](/C=C\c1cccs1)B(O)O	1.9
O=C[C@H](/C=C/c1cccs1)B(O)O	0.0

C13H21NO4S4 (±1.3 kJ/mol)

isomer	ΔH relative to the lowest isomer listed (kJ/mol)
O=C(O)[C@H](CCO[C@H]1COCN[C@@H]1S)[C@]1(/C=C\S)C[C@@H](S)S1	11.8
O=C(O)[C@H](CCO[C@H]1COCN[C@@H]1S)[C@@]1(/C=C/S)C[C@H](S)S1	0.0
O=C(O)[C@H](CCO[C@H]1COCN[C@@H]1S)[C@@]1(/C=C\S)C[C@H](S)S1	8.1
O=C(O)[C@H](CCO[C@H]1COCN[C@H]1S)[C@]1(/C=C\S)C[C@H](S)S1	10.6

C9H9NO2 (±2 kJ/mol)

isomer	ΔH relative to the lowest isomer listed (kJ/mol)
O=CCCC(=O)c1ccncc1	0.0
C#CCC(=O)CCC(=O)CC#N	157.9